Computed bond lengths and angles (gas phase, atoms numbered as in the SMILES, hydrogens last)

CS/C(=C(\CN)B(O)O)c1cccc(N)c1:

bond	length (Å)
C1-S2	1.804
S2-C3	1.772
C3=C4	1.352
C4-C5	1.512
C5-N6	1.475
C4-B7	1.591
B7-O8	1.354
B7-O9	1.363
C3-C10	1.485
C10:C11	1.398
C11:C12	1.390
C12:C13	1.389
C13:C14	1.396
C14-N15	1.394
C14:C16	1.397
C16:C10	1.392

angle	value (degrees)
C1-S2-C3	101.9
S2-C3-C4	122.2
S2-C3-C10	115.3
C4-C3-C10	122.5
C3-C4-C5	121.3
C3-C4-B7	123.8
C5-C4-B7	114.9
C4-C5-N6	109.1
C4-B7-O8	119.1
C4-B7-O9	124.3
O8-B7-O9	116.5
C3-C10-C11	120.7
C3-C10-C16	119.5
C11-C10-C16	119.8

OCC[C@@H]1C[C@@H]1C1CCC1:

bond	length (Å)
O1-C2	1.418
C2-C3	1.519
C3-C4	1.508
C4-C5	1.502
C5-C6	1.505
C6-C7	1.497
C7-C8	1.548
C8-C9	1.543
C9-C10	1.544
C6-C4	1.518
C10-C7	1.550

angle	value (degrees)
O1-C2-C3	112.6
C2-C3-C4	112.0
C3-C4-C5	120.8
C3-C4-C6	123.7
C5-C4-C6	59.8
C4-C5-C6	60.6
C5-C6-C7	119.5
C5-C6-C4	59.6
C7-C6-C4	124.4
C6-C7-C8	117.1
C6-C7-C10	120.0
C8-C7-C10	87.8
C7-C8-C9	88.4
C8-C9-C10	88.2

FC(F)(F)O[SiH2]C[C@@H]1CO1:

bond	length (Å)
F1-C2	1.337
C2-F3	1.346
C2-F4	1.326
C2-O5	1.322
O5-Si6	1.687
Si6-C7	1.869
C7-C8	1.504
C8-C9	1.460
C9-O10	1.433
O10-C8	1.449

angle	value (degrees)
F1-C2-F3	106.4
F1-C2-F4	107.7
F1-C2-O5	112.4
F3-C2-F4	107.5
F3-C2-O5	112.3
F4-C2-O5	110.3
C2-O5-Si6	126.5
O5-Si6-C7	107.7
Si6-C7-C8	107.9
C7-C8-C9	120.9
C7-C8-O10	113.5
C9-C8-O10	59.0
C8-C9-O10	60.1
C9-O10-C8	60.9

O=C(O)[C@@H]1Cc2n[nH]nc2CN1C(=O)O:

bond	length (Å)
O1=C2	1.201
C2-O3	1.345
C2-C4	1.522
C4-C5	1.534
C5-C6	1.486
C6:N7	1.333
N7:N8	1.324
N8:N9	1.325
N9:C10	1.331
C10-C11	1.489
C11-N12	1.469
N12-C13	1.361
C13=O14	1.211
C13-O15	1.351
N12-C4	1.452
C10:C6	1.396

angle	value (degrees)
O1-C2-O3	123.4
O1-C2-C4	125.3
O3-C2-C4	111.3
C2-C4-C5	112.1
C2-C4-N12	110.3
C5-C4-N12	111.3
C4-C5-C6	107.2
C5-C6-N7	127.9
C5-C6-C10	123.3
N7-C6-C10	108.8
C6-N7-N8	102.6
N7-N8-N9	117.0
N8-N9-C10	102.5
N9-C10-C11	125.9

NC(=O)[C@@H]1CC[C@@]1(N)[C@@H](N)O:

bond	length (Å)
N1-C2	1.357
C2=O3	1.218
C2-C4	1.509
C4-C5	1.536
C5-C6	1.546
C6-C7	1.542
C7-N8	1.459
C7-C9	1.520
C9-N10	1.456
C9-O11	1.410
C7-C4	1.565

angle	value (degrees)
N1-C2-O3	123.3
N1-C2-C4	113.7
O3-C2-C4	123.0
C2-C4-C5	118.0
C2-C4-C7	117.1
C5-C4-C7	88.8
C4-C5-C6	88.8
C5-C6-C7	89.3
C6-C7-N8	111.2
C6-C7-C9	116.0
C6-C7-C4	88.0
N8-C7-C9	107.9
N8-C7-C4	116.4
C9-C7-C4	116.5

NC(=O)[C@@H]1CC[C@@]1(N)[C@H](N)O:

bond	length (Å)
N1-C2	1.348
C2=O3	1.226
C2-C4	1.500
C4-C5	1.542
C5-C6	1.547
C6-C7	1.540
C7-N8	1.454
C7-C9	1.522
C9-N10	1.438
C9-O11	1.418
C7-C4	1.555

angle	value (degrees)
N1-C2-O3	122.4
N1-C2-C4	117.3
O3-C2-C4	120.3
C2-C4-C5	124.0
C2-C4-C7	115.4
C5-C4-C7	88.7
C4-C5-C6	87.6
C5-C6-C7	89.1
C6-C7-N8	109.3
C6-C7-C9	117.8
C6-C7-C4	87.4
N8-C7-C9	114.4
N8-C7-C4	109.3
C9-C7-C4	115.6